Calculated conformers (gas phase, atoms numbered as in the SMILES, hydrogens last, ±0.1 kcal/mol):

C=C(CO/C=C\CN)C(=O)OC

{"conformer": "1", "shape": "C1-C2-C3-O4 1°; C2-C3-O4-C5 81°; C3-O4-C5-C6 -167°; C5-C6-C7-N8 -109°; C6-C7-N8-H21 -59°", "energy_above_the_lowest_kcal_per_mol": 0.00}
{"conformer": "2", "shape": "C1-C2-C3-O4 2°; C2-C3-O4-C5 81°; C3-O4-C5-C6 -174°; C5-C6-C7-N8 -124°; C6-C7-N8-H21 64°", "energy_above_the_lowest_kcal_per_mol": 0.01}
{"conformer": "3", "shape": "C1-C2-C3-O4 3°; C2-C3-O4-C5 80°; C3-O4-C5-C6 -171°; C5-C6-C7-N8 120°; C6-C7-N8-H21 -56°", "energy_above_the_lowest_kcal_per_mol": 0.16}
{"conformer": "4", "shape": "C1-C2-C3-O4 0°; C2-C3-O4-C5 179°; C3-O4-C5-C6 166°; C5-C6-C7-N8 -130°; C6-C7-N8-H21 63°", "energy_above_the_lowest_kcal_per_mol": 0.27}
{"conformer": "5", "shape": "C1-C2-C3-O4 0°; C2-C3-O4-C5 -179°; C3-O4-C5-C6 -177°; C5-C6-C7-N8 115°; C6-C7-N8-H21 -56°", "energy_above_the_lowest_kcal_per_mol": 0.30}

C=C(CO/C=C\CN)c1ccc(C#N)cc1

{"conformer": "1", "shape": "C1-C2-C3-O4 -135°; C2-C3-O4-C5 63°; C3-O4-C5-C6 -144°; C5-C6-C7-N8 112°; C6-C7-N8-H25 63°", "energy_above_the_lowest_kcal_per_mol": 0.00}
{"conformer": "2", "shape": "C1-C2-C3-O4 134°; C2-C3-O4-C5 -65°; C3-O4-C5-C6 148°; C5-C6-C7-N8 102°; C6-C7-N8-H25 60°", "energy_above_the_lowest_kcal_per_mol": 1.18}
{"conformer": "3", "shape": "C1-C2-C3-O4 133°; C2-C3-O4-C5 -64°; C3-O4-C5-C6 139°; C5-C6-C7-N8 -130°; C6-C7-N8-H25 -67°", "energy_above_the_lowest_kcal_per_mol": 1.50}
{"conformer": "4", "shape": "C1-C2-C3-O4 118°; C2-C3-O4-C5 103°; C3-O4-C5-C6 -144°; C5-C6-C7-N8 117°; C6-C7-N8-H25 62°", "energy_above_the_lowest_kcal_per_mol": 1.89}
{"conformer": "5", "shape": "C1-C2-C3-O4 128°; C2-C3-O4-C5 169°; C3-O4-C5-C6 -169°; C5-C6-C7-N8 129°; C6-C7-N8-H25 -66°", "energy_above_the_lowest_kcal_per_mol": 2.04}

C=C(CO/C=C/CN)c1ccc(C(F)(F)F)cc1

{"conformer": "1", "shape": "C1-C2-C3-O4 103°; C2-C3-O4-C5 178°; C3-O4-C5-C6 1°; C5-C6-C7-N8 122°; C6-C7-N8-H27 178°", "energy_above_the_lowest_kcal_per_mol": 0.00}
{"conformer": "2", "shape": "C1-C2-C3-O4 127°; C2-C3-O4-C5 177°; C3-O4-C5-C6 0°; C5-C6-C7-N8 113°; C6-C7-N8-H27 -53°", "energy_above_the_lowest_kcal_per_mol": 0.26}
{"conformer": "3", "shape": "C1-C2-C3-O4 -1°; C2-C3-O4-C5 179°; C3-O4-C5-C6 0°; C5-C6-C7-N8 -116°; C6-C7-N8-H27 -65°", "energy_above_the_lowest_kcal_per_mol": 0.51}
{"conformer": "4", "shape": "C1-C2-C3-O4 127°; C2-C3-O4-C5 177°; C3-O4-C5-C6 1°; C5-C6-C7-N8 -10°; C6-C7-N8-H27 -68°", "energy_above_the_lowest_kcal_per_mol": 0.95}
{"conformer": "5", "shape": "C1-C2-C3-O4 103°; C2-C3-O4-C5 178°; C3-O4-C5-C6 1°; C5-C6-C7-N8 1°; C6-C7-N8-H27 59°", "energy_above_the_lowest_kcal_per_mol": 1.20}